# Reaction enthalpies from bond strengths, calculated (isolated molecules, 298.15 K, bond dissociation enthalpies in kJ/mol, from a machine-learned potential, ±1.9 kJ/mol)

CC#CC(F)COC + hydrogen ([H][H]) → CC#CCCOC + hydrogen fluoride (F): ΔH -91 kJ/mol
  broken: C-F in CC#CC(F)COC 419, H-H in hydrogen ([H][H]) 435
  formed: C-H in CC#CCCOC 375, F-H in hydrogen fluoride (F) 570

O=[N+]([O-])N1CCOCC1 + hydrogen peroxide (OO) → O=[N+]([O-])N1CCOC(O)C1 + water (O): ΔH -292 kJ/mol
  broken: C-H in O=[N+]([O-])N1CCOCC1 408, O-O in hydrogen peroxide (OO) 210
  formed: C-O in O=[N+]([O-])N1CCOC(O)C1 414, H-O in water (O) 496

Cc1cnc(N)[nH]1 + ammonia (N) → methylamine (CN) + Nc1ncc[nH]1: ΔH 60 kJ/mol
  broken: C-C in Cc1cnc(N)[nH]1 466, N-H in ammonia (N) 449
  formed: C-N in methylamine (CN) 352, C-H in Nc1ncc[nH]1 503